Computed bond dissociation enthalpy by substituent (isolated molecules, 298.15 K, machine-learned potential, ±2 kJ/mol)

substituent: molecule, product, bond dissociation enthalpy (kJ/mol)
vinyl: C=CCOCOCC(F)F, C=CCO[CH]OCC(F)F + [H], 409.4
H: COCOCC(F)F, CO[CH]OCC(F)F + [H], 409.6
methoxymethyl: COCCOCOCC(F)F, COCCO[CH]OCC(F)F + [H], 411.5
fluoromethyl: FCCOCOCC(F)F, FCCO[CH]OCC(F)F + [H], 411.5
mercapto: FC(F)COCOCS, FC(F)CO[CH]OCS + [H], 419.4

aminomethyl: NCCNC(=O)c1cccc(N)c1, NCCNC(=O)c1c[c]cc(N)c1 + [H], 470.7
phenyl: Nc1cccc(C(=O)NCc2ccccc2)c1, Nc1c[c]cc(C(=O)NCc2ccccc2)c1 + [H], 471.2
dimethylamino: CN(C)CNC(=O)c1cccc(N)c1, CN(C)CNC(=O)c1c[c]cc(N)c1 + [H], 471.2
hydroxy: Nc1cccc(C(=O)NCO)c1, Nc1c[c]cc(C(=O)NCO)c1 + [H], 471.7
chloro: Nc1cccc(C(=O)NCCl)c1, Nc1c[c]cc(C(=O)NCCl)c1 + [H], 472.2